Electron affinities of radicals, calculated (isolated molecules, 298.15 K, ±3 kJ/mol)

| radical | anion | electron affinity (kJ/mol) |
| --- | --- | --- |
| [CH2]C(=O)NC1CCC(Oc2ccccc2)C1=O | [CH2-]C(=O)NC1CCC(Oc2ccccc2)C1=O | 211.6 |
| CC(=O)[N]C1CCC(Oc2ccccc2)C1=O | CC(=O)[N-]C1CCC(Oc2ccccc2)C1=O | 319.7 |
| CC(=O)N[C]1CCC(Oc2ccccc2)C1=O | CC(=O)N[C-]1CCC(Oc2ccccc2)C1=O | 201.9 |
| CC(=O)NC1CC[C](Oc2ccccc2)C1=O | CC(=O)NC1CC[C-](Oc2ccccc2)C1=O | 220.3 |
| N#C[C](O)Cc1ccc(C#N)cc1 | N#Cc1ccc(C[C-](O)C#N)cc1 | 159.9 |
| N#Cc1ccc(CC([O])C#N)cc1 | N#Cc1ccc(CC([O-])C#N)cc1 | 332.1 |
| C=C([CH]C#N)C1CC1 | C=C([CH-]C#N)C1CC1 | 167.6 |